Calculated conformers (gas phase, atoms numbered as in the SMILES, hydrogens last, machine-learned potential, ±0.004 eV)

CON(C(=O)OC(F)(F)F)c1ccoc1C#N:

conformer: shape | energy above the lowest (eV)
- 1: C1-O2-N3-C4 98°; O2-N3-C4-O5 169°; N3-C4-O6-C7 -178°; C4-O6-C7-F8 61°; O2-N3-C11-C12 -173° | 0.000
- 2: C1-O2-N3-C4 88°; O2-N3-C4-O5 -9°; N3-C4-O6-C7 175°; C4-O6-C7-F8 -179°; O2-N3-C11-C12 -173° | 0.092
- 3: C1-O2-N3-C4 95°; O2-N3-C4-O5 -17°; N3-C4-O6-C7 168°; C4-O6-C7-F8 -58°; O2-N3-C11-C12 -32° | 0.117
- 4: C1-O2-N3-C4 106°; O2-N3-C4-O5 162°; N3-C4-O6-C7 -176°; C4-O6-C7-F8 -62°; O2-N3-C11-C12 -25° | 0.119

CON(C)c1ncc(SC)c(S(=O)(=O)Nc2cocc2N)n1:

- 1: C1-O2-N3-C4 -124°; O2-N3-C5-N6 158°; C7-C8-S9-C10 -98°; C8-C11-S12-O13 171°; C11-S12-N15-C16 60°; hydrogen bond N21-H···O13 2.15 Å | 0.000
- 2: C1-O2-N3-C4 -121°; O2-N3-C5-N6 -26°; C7-C8-S9-C10 -96°; C8-C11-S12-O13 -54°; C11-S12-N15-C16 62° | 0.083
- 3: C1-O2-N3-C4 121°; O2-N3-C5-N6 25°; C7-C8-S9-C10 -96°; C8-C11-S12-O13 173°; C11-S12-N15-C16 62° | 0.085
- 4: C1-O2-N3-C4 120°; O2-N3-C5-N6 -159°; C7-C8-S9-C10 92°; C8-C11-S12-O13 -63°; C11-S12-N15-C16 74° | 0.086
- 5: C1-O2-N3-C4 -121°; O2-N3-C5-N6 -27°; C7-C8-S9-C10 93°; C8-C11-S12-O13 -62°; C11-S12-N15-C16 69° | 0.107

CON(/C=N/O)c1nc(CN)co1:

- 1: C1-O2-N3-C4 99°; O2-N3-C4-N5 -16°; C4-N5-O6-H18 -177°; O2-N3-C7-N8 -150°; N8-C9-C10-N11 58° | 0.000
- 2: C1-O2-N3-C4 101°; O2-N3-C4-N5 -17°; C4-N5-O6-H18 -176°; O2-N3-C7-N8 -149°; N8-C9-C10-N11 -60° | 0.002
- 3: C1-O2-N3-C4 99°; O2-N3-C4-N5 -16°; C4-N5-O6-H18 -178°; O2-N3-C7-N8 -149°; N8-C9-C10-N11 -61° | 0.039
- 4: C1-O2-N3-C4 102°; O2-N3-C4-N5 -13°; C4-N5-O6-H18 -178°; O2-N3-C7-N8 18°; N8-C9-C10-N11 -59° | 0.055
- 5: C1-O2-N3-C4 101°; O2-N3-C4-N5 -12°; C4-N5-O6-H18 -177°; O2-N3-C7-N8 16°; N8-C9-C10-N11 58° | 0.094